Reaction thermochemistry (computed, isolated molecules, 298.15 K, ±0.5 kcal/mol)

reaction,type,heat of reaction (kcal/mol),ΔG (kcal/mol)
O=C1OCC1CF + C -> CC1COC1=O + CF,exchange of groups with methane,4.1,2.8
O=C1OCC1F + ClCl -> O=C1OC(Cl)C1F + Cl,chlorination of a saturated carbon,-28.3,-27.9
O=C1OCC1O + ClCl -> O=C1OCC1(O)Cl + Cl,chlorination of a saturated carbon,-30.8,-30.0
O=C1OCC1S + ClCl -> O=C1OC(Cl)C1S + Cl,chlorination of a saturated carbon,-29.4,-28.7
O=C1OCC1[SiH3] + ClCl -> O=C1OC(Cl)C1[SiH3] + Cl,chlorination of a saturated carbon,-30.1,-29.3
O=CC1COC1=O + OO -> O=C(O)C1COC1=O + O,oxidation of the C(=O)-H group with hydrogen peroxide,-87.7,-86.3